# Computed electron affinities of radicals (gas phase, 298.15 K, ±0.5 kcal/mol)

radical	anion	electron affinity (kcal/mol)
[CH2]C(=O)NC1CC(C=C)C(=O)O1	C=CC1CC(NC([CH2-])=O)OC1=O	49.7
C=C[C]1CC(NC(C)=O)OC1=O	C=C[C-]1CC(NC(C)=O)OC1=O	50.6
C=CC1CC([N]C(C)=O)OC1=O	C=CC1CC([N-]C(C)=O)OC1=O	79.9